Enthalpies of homolysis of CCc1cccc(OCN)c1 (calculated, isolated molecules, 298.15 K, ±0.02 eV)

bond: radicals formed; enthalpy of homolysis (eV)
C-C: methyl radical, [CH3] + [CH2]c1cccc(OCN)c1; 3.355
C-C: ethyl radical, [CH2]C + NCOc1c[c]ccc1; 4.420
C-O: CCc1c[c]ccc1 + NC[O]; 4.383
C-O: CCc1cccc([O])c1 + [CH2]N; 2.804
C-N: [CH2]Oc1cccc(CC)c1 + amino radical, [NH2]; 3.862
C-H: [CH2]Cc1cccc(OCN)c1 + hydrogen atom, [H]; 4.413
C-H: C[CH]c1cccc(OCN)c1 + hydrogen atom, [H]; 3.781
C-H: CCc1[c]ccc(OCN)c1 + hydrogen atom, [H]; 4.921
C-H: CCc1c[c]cc(OCN)c1 + hydrogen atom, [H]; 4.868
C-H: CCc1cc[c]c(OCN)c1 + hydrogen atom, [H]; 4.850
C-H: CCc1cccc(O[CH]N)c1 + hydrogen atom, [H]; 4.137
N-H: CCc1cccc(OC[NH])c1 + hydrogen atom, [H]; 4.447
C-H: CCc1[c]c(OCN)ccc1 + hydrogen atom, [H]; 4.833